**Heats of reaction (calculated, gas phase, 298.15 K, ±3 kJ/mol)**

reaction,heat of reaction (kJ/mol)
CS(=O)(=O)C1(COC2CCCC2)CCC1 + [H][H] = CCC(C)(COC1CCCC1)S(C)(=O)=O,-136.7
CS(=O)(=O)C1(COC2CCCC2)CCC1 + ClCl = CS(=O)(=O)C1(COC2CCCC2)CCC1Cl + Cl,-126.8
CS(=O)(=O)C1(COC2CCCC2)CCC1 + ClCl = CS(=O)(=O)C1(C(Cl)OC2CCCC2)CCC1 + Cl,-135.7
CS(=O)(=O)C1(COC2CCCC2)CCC1 + [H][H] = CCCC(COC1CCCC1)S(C)(=O)=O,-122.4
CC(=O)C1CCN(N)C1 + [H][H] = CC(O)C1CCN(N)C1,-63.9
CC(=O)C1CCN(N)C1 + ClCl = CC(=O)C1CC(Cl)N(N)C1 + Cl,-153.0
CC(=O)C1CCN(N)C1 + CN = CN=C(C)C1CCN(N)C1 + O,0.4
CC(=O)C1CCN(N)C1 + CO = COC(C)(O)C1CCN(N)C1,-48.3
C=CCC(COC)=NO + ClCl = C=CCC(=NO)C(Cl)OC + Cl,-135.5
C=CCC(COC)=NO + C = C=CCC=NO + CCOC,25.5
C=CCC(COC)=NO + C=CC=C = COCC(CC1CC=CCC1)=NO,-166.1
C=CCC(COC)=NO + BrBr = COCC(CC(Br)CBr)=NO,-123.9
O=C(CCC(=O)[N+](=O)[O-])B(O)O + C#N = N#CC(O)(CCC(=O)[N+](=O)[O-])B(O)O,-63.6
O=C(CCC(=O)[N+](=O)[O-])B(O)O + CN = CN=C(CCC(=O)[N+](=O)[O-])B(O)O + O,-28.0
O=C(CCC(=O)[N+](=O)[O-])B(O)O + O = O=C(CCC(O)(O)B(O)O)[N+](=O)[O-],-36.8
O=C(CCC(=O)[N+](=O)[O-])B(O)O + ClCl = O=C(B(O)O)C(Cl)CC(=O)[N+](=O)[O-] + Cl,-107.9